Computed isomers (isolated molecules, 298.15 K)

**C7H10O3 (±0.2 kcal/mol)**

isomer: relative enthalpy (kcal/mol)
- O=CC(C=O)/C=C\CCO: 0.0
- O=CC(C=O)/C=C/CCO: 0.1

**C8H19BN2O2 (±0.2 kcal/mol)**

- CN(CN)[C@H]1CCCC[C@H]1B(O)O: 0.0
- CN(CN)[C@H]1CCCC[C@@H]1B(O)O: 4.5

**C5H3F3N2O2 (±0.5 kcal/mol)**

- O=Cn1ccnc1OC(F)(F)F: 0.0
- NC(=O)c1cc(C(F)(F)F)on1: 14.9

**C13H20F3NO (±0.3 kcal/mol)**

- FC(F)(F)O[C@H]1CNC[C@]23CCC[C@H]2CCC[C@H]13: 0.0
- FC(F)(F)O[C@H]1CNC[C@]23CCC[C@@H]2CCC[C@H]13: 2.1
- FC(F)(F)O[C@H]1CNC[C@]23CCC[C@H]2CCC[C@@H]13: 5.7
- FC(F)(F)O[C@H]1CNC[C@]23CCC[C@@H]2CCC[C@@H]13: 17.7

**C15H24F3N3OS (±0.3 kcal/mol)**

- C=C[C@H]1[C@@H]2CC[C@H](N)C[C@H]2[C@@H](S)C[C@]1(F)N(C)/C=N\OC(F)F: 0.0
- C=C[C@H]1[C@H]2CC[C@H](N)C[C@H]2[C@H](S)C[C@]1(F)N(C)/C=N\OC(F)F: 1.5
- C=C[C@H]1[C@H]2CC[C@H](N)C[C@H]2[C@H](S)C[C@@]1(F)N(C)/C=N/OC(F)F: 2.8
- C=C[C@H]1[C@H]2CC[C@@H](N)C[C@H]2[C@H](S)C[C@]1(F)N(C)/C=N/OC(F)F: 3.4

**C6H11F3N2O (±0.2 kcal/mol)**

- CN(/C=C/OC(F)(F)F)CCN: 0.0
- CN(/C=C\OC(F)(F)F)CCN: 1.2

**C12H15N5O3S2 (±0.9 kcal/mol)**

- C[C@H](Sc1cnc(OCCS(N)(=O)=O)cn1)c1cnccn1: 0.0
- CN(C)c1c(NS(=O)(=O)c2nnc[nH]2)c(O)cc2c1SCC2: 6.3
- CC[C@]1(S(=O)(=O)Nc2cccs2)CCc2c1nnn2/C=N\O: 56.7

**C8H15NO2S (±0.2 kcal/mol)**

- CC(C)(C)/N=C/C=C/S(C)(=O)=O: 0.0
- CC(C)(C)/N=C/C=C\S(C)(=O)=O: 2.7
- CC(C)(C)/N=C\C=C\S(C)(=O)=O: 6.2
- CC(C)(C)/N=C\C=C/S(C)(=O)=O: 10.5